## Calculated conformers (isolated molecules, atoms numbered as in the SMILES, hydrogens last, machine-learned potential, ±0.4 kJ/mol)

### NC(=O)c1cncc(C(=O)O)c1

conformer: shape | energy above the lowest (kJ/mol)
1: H13-N1-C2-O3 164°; N1-C2-C4-C5 166°; C7-C8-C9-O10 -179°; C8-C9-O11-H17 -180° | 0.0
2: H13-N1-C2-O3 161°; N1-C2-C4-C5 -20°; C7-C8-C9-O10 0°; C8-C9-O11-H17 180° | 0.5
3: H13-N1-C2-O3 -9°; N1-C2-C4-C5 21°; C7-C8-C9-O10 -179°; C8-C9-O11-H17 -180° | 1.3
4: H13-N1-C2-O3 9°; N1-C2-C4-C5 162°; C7-C8-C9-O10 0°; C8-C9-O11-H17 -180° | 2.2
5: H13-N1-C2-O3 -163°; N1-C2-C4-C5 16°; C7-C8-C9-O10 -16°; C8-C9-O11-H17 -5° | 25.0

### NC(=O)c1cncc(C(N)=O)c1

1: H13-N1-C2-O3 162°; N1-C2-C4-C5 -18°; C7-C8-C9-N10 -165°; C8-C9-N10-H17 18° | 0.0
2: H13-N1-C2-O3 9°; N1-C2-C4-C5 -23°; C7-C8-C9-N10 -23°; C8-C9-N10-H17 -21° | 3.1
3: H13-N1-C2-O3 -157°; N1-C2-C4-C5 -157°; C7-C8-C9-N10 -157°; C8-C9-N10-H17 24° | 6.1

### NC(=O)c1cncc(Cl)c1

1: H11-N1-C2-O3 8°; N1-C2-C4-C5 -20° | 0.0
2: H11-N1-C2-O3 -159°; N1-C2-C4-C5 -160° | 3.1

### NC(=O)c1cncc(N)c1

1: H11-N1-C2-O3 162°; N1-C2-C4-C5 -19°; C7-C8-N9-H15 -25° | 0.0
2: H11-N1-C2-O3 10°; N1-C2-C4-C5 157°; C7-C8-N9-H15 25° | 6.0

### NC(=O)c1cncc(S)c1

1: H11-N1-C2-O3 162°; N1-C2-C4-C5 -17°; C7-C8-S9-H15 1° | 0.0
2: H11-N1-C2-O3 163°; N1-C2-C4-C5 -15°; C7-C8-S9-H15 -177° | 0.3
3: H11-N1-C2-O3 9°; N1-C2-C4-C5 158°; C7-C8-S9-H15 3° | 3.6

### NCc1cncc(-c2ccccc2)c1

1: H15-N1-C2-C3 -67°; N1-C2-C3-C4 134°; C6-C7-C8-C9 39° | 0.0
2: H15-N1-C2-C3 -57°; N1-C2-C3-C4 -88°; C6-C7-C8-C9 40° | 2.1
3: H15-N1-C2-C3 176°; N1-C2-C3-C4 -48°; C6-C7-C8-C9 39° | 3.1
4: H15-N1-C2-C3 -65°; N1-C2-C3-C4 -52°; C6-C7-C8-C9 -37° | 3.4
5: H15-N1-C2-C3 58°; N1-C2-C3-C4 -98°; C6-C7-C8-C9 92° | 11.1